## Conformers, calculated (isolated molecules, atoms numbered as in the SMILES, hydrogens last, machine-learned potential, ±0.4 kJ/mol)

### F[C@@H]1C[C@@H](O[C@H]2COC[C@H]2Cl)CCN1

{"conformer": "1", "shape": "C3-C4-O5-C6 -88°; C4-O5-C6-C7 150°; F1 on C2 axial; O5 on C4 equatorial", "relative_energy_kj_per_mol": 0.0}
{"conformer": "2", "shape": "C3-C4-O5-C6 -155°; C4-O5-C6-C7 88°; F1 on C2 axial; O5 on C4 equatorial", "relative_energy_kj_per_mol": 3.8}
{"conformer": "3", "shape": "C3-C4-O5-C6 -170°; C4-O5-C6-C7 150°; F1 on C2 axial; O5 on C4 equatorial", "relative_energy_kj_per_mol": 5.3}
{"conformer": "4", "shape": "C3-C4-O5-C6 -69°; C4-O5-C6-C7 102°; F1 on C2 axial; O5 on C4 equatorial", "relative_energy_kj_per_mol": 9.1}

### F[C@@H]1C[C@H](O[C@@H]2COC[C@@H]2Cl)CCN1

{"conformer": "1", "shape": "C3-C4-O5-C6 57°; C4-O5-C6-C7 175°; F1 on C2 axial; O5 on C4 axial", "relative_energy_kj_per_mol": 0.0}
{"conformer": "2", "shape": "C3-C4-O5-C6 67°; C4-O5-C6-C7 -109°; F1 on C2 axial; O5 on C4 axial", "relative_energy_kj_per_mol": 6.9}
{"conformer": "3", "shape": "C3-C4-O5-C6 169°; C4-O5-C6-C7 -141°; F1 on C2 axial; O5 on C4 axial", "relative_energy_kj_per_mol": 9.2}
{"conformer": "4", "shape": "C3-C4-O5-C6 118°; C4-O5-C6-C7 -73°; F1 on C2 axial; O5 on C4 axial", "relative_energy_kj_per_mol": 9.5}
{"conformer": "5", "shape": "C3-C4-O5-C6 172°; C4-O5-C6-C7 -58°; F1 on C2 axial; O5 on C4 axial", "relative_energy_kj_per_mol": 12.5}

### F[C@@H]1C[C@@H](Oc2cccnn2)C[C@H]2NCN[C@@H]12

{"conformer": "1", "shape": "C3-C4-O5-C6 -80°; C4-O5-C6-C7 180°; F1 on C2 axial; O5 on C4 equatorial; N14 on C13 equatorial; N16 on C17 axial", "relative_energy_kj_per_mol": 0.0}
{"conformer": "2", "shape": "C3-C4-O5-C6 -76°; C4-O5-C6-C7 -177°", "relative_energy_kj_per_mol": 1.5}
{"conformer": "3", "shape": "C3-C4-O5-C6 -77°; C4-O5-C6-C7 179°", "relative_energy_kj_per_mol": 2.1}
{"conformer": "4", "shape": "C3-C4-O5-C6 -160°; C4-O5-C6-C7 180°", "relative_energy_kj_per_mol": 3.4}
{"conformer": "5", "shape": "C3-C4-O5-C6 -158°; C4-O5-C6-C7 -180°", "relative_energy_kj_per_mol": 4.9}

### F[C@@H]1C[C@@H](Oc2cccnn2)C[C@H]2NCN[C@H]12

{"conformer": "1", "shape": "C3-C4-O5-C6 -158°; C4-O5-C6-C7 179°; F1 on C2 axial; O5 on C4 equatorial; N14 on C13 equatorial; N16 on C17 equatorial", "relative_energy_kj_per_mol": 0.0}
{"conformer": "2", "shape": "C3-C4-O5-C6 -80°; C4-O5-C6-C7 -178°; F1 on C2 axial; O5 on C4 equatorial; N14 on C13 equatorial; N16 on C17 equatorial", "relative_energy_kj_per_mol": 1.6}
{"conformer": "3", "shape": "C3-C4-O5-C6 67°; C4-O5-C6-C7 178°; F1 on C2 axial; O5 on C4 equatorial; N14 on C13 equatorial; N16 on C17 equatorial", "relative_energy_kj_per_mol": 6.1}
{"conformer": "4", "shape": "C3-C4-O5-C6 -159°; C4-O5-C6-C7 -180°; F1 on C2 axial; O5 on C4 equatorial; N14 on C13 equatorial; N16 on C17 equatorial", "relative_energy_kj_per_mol": 7.7}
{"conformer": "5", "shape": "C3-C4-O5-C6 67°; C4-O5-C6-C7 177°; F1 on C2 axial; O5 on C4 equatorial; N14 on C13 equatorial; N16 on C17 equatorial", "relative_energy_kj_per_mol": 10.5}

### F[C@@H]1C[C@H](Oc2cccnn2)C[C@@H]2NCN[C@@H]12

{"conformer": "1", "shape": "C3-C4-O5-C6 81°; C4-O5-C6-C7 -180°; F1 on C2 equatorial; O5 on C4 equatorial; N14 on C13 equatorial; N16 on C17 equatorial", "relative_energy_kj_per_mol": 0.0}
{"conformer": "2", "shape": "C3-C4-O5-C6 157°; C4-O5-C6-C7 179°; F1 on C2 equatorial; O5 on C4 equatorial; N14 on C13 equatorial; N16 on C17 equatorial", "relative_energy_kj_per_mol": 0.5}
{"conformer": "3", "shape": "C3-C4-O5-C6 158°; C4-O5-C6-C7 -180°; F1 on C2 equatorial; O5 on C4 equatorial; N14 on C13 equatorial; N16 on C17 equatorial", "relative_energy_kj_per_mol": 2.8}
{"conformer": "4", "shape": "C3-C4-O5-C6 81°; C4-O5-C6-C7 180°; F1 on C2 equatorial; O5 on C4 equatorial; N14 on C13 equatorial; N16 on C17 equatorial", "relative_energy_kj_per_mol": 3.3}

### F[C@@H]1C[C@@](S)(Cl)CCS1

{"conformer": "1", "shape": "C3-C4-S5-H13 168°; F1 on C2 axial; S5 on C4 axial; Cl6 on C4 equatorial", "relative_energy_kj_per_mol": 0.0}
{"conformer": "2", "shape": "C3-C4-S5-H13 -48°; F1 on C2 axial; S5 on C4 axial; Cl6 on C4 equatorial", "relative_energy_kj_per_mol": 0.9}
{"conformer": "3", "shape": "C3-C4-S5-H13 56°; F1 on C2 equatorial; S5 on C4 equatorial; Cl6 on C4 axial", "relative_energy_kj_per_mol": 4.8}
{"conformer": "4", "shape": "C3-C4-S5-H13 -63°; F1 on C2 equatorial; S5 on C4 equatorial; Cl6 on C4 axial", "relative_energy_kj_per_mol": 7.2}
{"conformer": "5", "shape": "C3-C4-S5-H13 -61°", "relative_energy_kj_per_mol": 12.1}

17
F[C@@H]1C[C@@](S)(Cl)CCS1 conformer 1, 0.0 kJ/mol
F -1.170 0.078 2.148
C -0.076 -0.657 1.706
C 0.915 0.283 1.041
C 0.483 0.843 -0.314
S -0.875 2.029 -0.078
Cl 1.914 1.719 -0.983
C 0.130 -0.257 -1.311
C -1.009 -1.136 -0.821
S -0.585 -2.036 0.688
H 0.385 -1.102 2.587
H 1.123 1.110 1.720
H 1.841 -0.270 0.886
H -0.810 2.509 -1.326
H -0.142 0.207 -2.260
H 1.021 -0.865 -1.477
H -1.910 -0.551 -0.650
H -1.233 -1.905 -1.558

17
F[C@@H]1C[C@@](S)(Cl)CCS1 conformer 2, 0.9 kJ/mol
F 2.048 1.117 -0.386
C 1.458 0.521 0.730
C 0.990 -0.882 0.374
C -0.248 -0.970 -0.514
S 0.076 -0.576 -2.267
Cl -0.735 -2.703 -0.562
C -1.431 -0.192 0.053
C -1.119 1.286 0.214
S 0.194 1.580 1.421
H 2.233 0.459 1.492
H 0.756 -1.383 1.315
H 1.812 -1.416 -0.103
H 0.772 0.543 -2.039
H -2.281 -0.323 -0.616
H -1.687 -0.618 1.024
H -0.850 1.742 -0.738
H -1.988 1.814 0.603

17
F[C@@H]1C[C@@](S)(Cl)CCS1 conformer 3, 4.8 kJ/mol
F -2.498 -1.098 -1.271
C -1.178 -0.889 -0.928
C -1.142 -0.271 0.454
C 0.267 0.036 0.951
S 0.226 0.876 2.552
Cl 1.162 -1.533 1.112
C 1.048 0.945 0.003
C 1.139 0.397 -1.411
S -0.482 0.206 -2.192
H -0.671 -1.852 -0.955
H -1.632 -0.951 1.153
H -1.703 0.663 0.425
H -0.485 -0.067 3.182
H 2.050 1.085 0.411
H 0.544 1.913 -0.013
H 1.669 -0.554 -1.426
H 1.683 1.094 -2.046

17
F[C@@H]1C[C@@](S)(Cl)CCS1 conformer 4, 7.2 kJ/mol
F -1.957 2.304 -0.224
C -1.425 1.032 -0.225
C -0.310 0.984 0.798
C 0.385 -0.370 0.883
S 1.685 -0.350 2.158
Cl -0.792 -1.589 1.503
C 0.931 -0.854 -0.455
C -0.121 -0.907 -1.552
S -0.839 0.715 -1.909
H -2.227 0.337 0.021
H -0.713 1.240 1.777
H 0.433 1.734 0.520
H 2.433 0.578 1.545
H 1.370 -1.840 -0.306
H 1.728 -0.169 -0.751
H -0.913 -1.610 -1.298
H 0.330 -1.235 -2.487